**Computed conformers of CC[C@]1(C(=O)O)SCN[C@@](F)(Cl)[C@H]1C (isolated molecules, atoms numbered as in the SMILES, hydrogens last, machine-learned potential, ±0.004 eV)**

conformer	shape	energy above the lowest (eV)
1	C1-C2-C3-C4 47°; C2-C3-C4-O5 -114°; C3-C4-O6-H20 -178°; C2 on C3 axial; C4 on C3 equatorial; F11 on C10 axial; Cl12 on C10 equatorial; C14 on C13 axial	0.000
2	C1-C2-C3-C4 -171°; C2-C3-C4-O5 53°; C3-C4-O6-H20 -179°; C2 on C3 equatorial; C4 on C3 axial; F11 on C10 equatorial; Cl12 on C10 axial; C14 on C13 equatorial	0.030
3	C1-C2-C3-C4 -178°; C2-C3-C4-O5 -121°; C3-C4-O6-H20 180°; C2 on C3 equatorial; C4 on C3 axial; F11 on C10 equatorial; Cl12 on C10 axial; C14 on C13 equatorial	0.086